Calculated conformers (gas phase, atoms numbered as in the SMILES, hydrogens last, machine-learned potential, ±0.1 kcal/mol)

C=C[C@H](S)OC/C=C\C:

conformer: shape | ΔE (kcal/mol)
1: C1-C2-C3-S4 -108°; C2-C3-S4-H14 -54°; C2-C3-O5-C6 -169°; C3-O5-C6-C7 68°; O5-C6-C7-C8 -115° | 0.00
2: C1-C2-C3-S4 122°; C2-C3-S4-H14 -51°; C2-C3-O5-C6 -166°; C3-O5-C6-C7 -176°; O5-C6-C7-C8 -121° | 0.25
3: C1-C2-C3-S4 -109°; C2-C3-S4-H14 -53°; C2-C3-O5-C6 -168°; C3-O5-C6-C7 176°; O5-C6-C7-C8 130° | 1.23
4: C1-C2-C3-S4 -17°; C2-C3-S4-H14 -55°; C2-C3-O5-C6 -162°; C3-O5-C6-C7 -176°; O5-C6-C7-C8 -119° | 1.64
5: C1-C2-C3-S4 -9°; C2-C3-S4-H14 170°; C2-C3-O5-C6 59°; C3-O5-C6-C7 175°; O5-C6-C7-C8 -124° | 2.33

C=C[C@H](S)OC/C=C\C(=O)O:

1: C1-C2-C3-S4 -109°; C2-C3-S4-H16 -51°; C2-C3-O5-C6 -168°; C3-O5-C6-C7 179°; O5-C6-C7-C8 -177° | 0.00
2: C1-C2-C3-S4 -17°; C2-C3-S4-H16 -53°; C2-C3-O5-C6 -163°; C3-O5-C6-C7 179°; O5-C6-C7-C8 -174° | 0.16
3: C1-C2-C3-S4 122°; C2-C3-S4-H16 -52°; C2-C3-O5-C6 -166°; C3-O5-C6-C7 76°; O5-C6-C7-C8 -176° | 1.21
4: C1-C2-C3-S4 -126°; C2-C3-S4-H16 174°; C2-C3-O5-C6 51°; C3-O5-C6-C7 170°; O5-C6-C7-C8 178° | 1.42
5: C1-C2-C3-S4 137°; C2-C3-S4-H16 165°; C2-C3-O5-C6 70°; C3-O5-C6-C7 106°; O5-C6-C7-C8 -179° | 2.09

C=C[C@H](S)OC/C=C/C(C)(C)C:

1: C1-C2-C3-S4 122°; C2-C3-S4-H17 -52°; C2-C3-O5-C6 -169°; C3-O5-C6-C7 66°; O5-C6-C7-C8 -118° | 0.00
2: C1-C2-C3-S4 123°; C2-C3-S4-H17 -52°; C2-C3-O5-C6 -165°; C3-O5-C6-C7 -177°; O5-C6-C7-C8 3° | 1.20
3: C1-C2-C3-S4 -16°; C2-C3-S4-H17 -56°; C2-C3-O5-C6 -166°; C3-O5-C6-C7 66°; O5-C6-C7-C8 -118° | 1.28
4: C1-C2-C3-S4 -113°; C2-C3-S4-H17 69°; C2-C3-O5-C6 -167°; C3-O5-C6-C7 171°; O5-C6-C7-C8 121° | 3.41

C=C[C@H](S)OC/C=C\C(F)F:

1: C1-C2-C3-S4 -112°; C2-C3-S4-H16 -61°; C2-C3-O5-C6 -170°; C3-O5-C6-C7 -159°; O5-C6-C7-C8 10° | 0.00
2: C1-C2-C3-S4 -122°; C2-C3-S4-H16 169°; C2-C3-O5-C6 -71°; C3-O5-C6-C7 -76°; O5-C6-C7-C8 -30° | 0.40
3: C1-C2-C3-S4 -123°; C2-C3-S4-H16 -178°; C2-C3-O5-C6 55°; C3-O5-C6-C7 153°; O5-C6-C7-C8 -10° | 1.04
4: C1-C2-C3-S4 -120°; C2-C3-S4-H16 179°; C2-C3-O5-C6 -73°; C3-O5-C6-C7 -176°; O5-C6-C7-C8 -3° | 1.05
5: C1-C2-C3-S4 -116°; C2-C3-S4-H16 76°; C2-C3-O5-C6 -165°; C3-O5-C6-C7 178°; O5-C6-C7-C8 -2° | 1.39

C=C[C@H](S)OC/C=C/C1CCC1:

1: C1-C2-C3-S4 121°; C2-C3-S4-H17 -53°; C2-C3-O5-C6 -171°; C3-O5-C6-C7 62°; O5-C6-C7-C8 -121° | 0.00
2: C1-C2-C3-S4 123°; C2-C3-S4-H17 -53°; C2-C3-O5-C6 -162°; C3-O5-C6-C7 78°; O5-C6-C7-C8 8° | 0.64
3: C1-C2-C3-S4 121°; C2-C3-S4-H17 -51°; C2-C3-O5-C6 -168°; C3-O5-C6-C7 177°; O5-C6-C7-C8 -1° | 1.10
4: C1-C2-C3-S4 -16°; C2-C3-S4-H17 -55°; C2-C3-O5-C6 -163°; C3-O5-C6-C7 -176°; O5-C6-C7-C8 -122° | 2.29
5: C1-C2-C3-S4 -112°; C2-C3-S4-H17 71°; C2-C3-O5-C6 -167°; C3-O5-C6-C7 64°; O5-C6-C7-C8 -121° | 2.65

C=C[C@H](S)OC/C=C\C1CCC1:

1: C1-C2-C3-S4 120°; C2-C3-S4-H17 -51°; C2-C3-O5-C6 -169°; C3-O5-C6-C7 175°; O5-C6-C7-C8 120° | 0.00
2: C1-C2-C3-S4 121°; C2-C3-S4-H17 -50°; C2-C3-O5-C6 -166°; C3-O5-C6-C7 -179°; O5-C6-C7-C8 88° | 0.07
3: C1-C2-C3-S4 -109°; C2-C3-S4-H17 -53°; C2-C3-O5-C6 -166°; C3-O5-C6-C7 -177°; O5-C6-C7-C8 94° | 1.30
4: C1-C2-C3-S4 123°; C2-C3-S4-H17 -52°; C2-C3-O5-C6 -165°; C3-O5-C6-C7 -179°; O5-C6-C7-C8 -101° | 1.32
5: C1-C2-C3-S4 -126°; C2-C3-S4-H17 175°; C2-C3-O5-C6 53°; C3-O5-C6-C7 167°; O5-C6-C7-C8 125° | 2.89